**Torsional profiles of NC(=O)CC#CC(F)F (computed, gas phase, the rest relaxed at each angle, atoms numbered as in the SMILES, hydrogens last, machine-learned potential, ±0.4 kJ/mol)**

N1-C2-C4-C5 angle (degrees): relative energy (kJ/mol)
0: 0
30: 2
60: 6
90: 11
120: 13
150: 13
180: 13
210: 13
240: 13
270: 11
300: 6
330: 2